Computed geometry and vibrations of C=CO[C@@H](/C=C\c1cccs1)C(=O)OC, C11H12O3S (isolated molecules, Å, at the energy minimum)

27
C11H12O3S
C 1.16 2.77 0.12
C 2.02 2.08 -0.62
O 1.97 0.77 -0.98
C 0.85 0.05 -0.50
C -0.38 0.36 -1.31
C -1.61 0.57 -0.82
C -2.02 0.49 0.58
C -1.59 -0.35 1.58
C -2.24 -0.09 2.82
C -3.15 0.92 2.74
S -3.23 1.57 1.16
C 1.16 -1.43 -0.61
O 0.83 -2.24 0.22
O 1.79 -1.73 -1.74
C 2.07 -3.13 -1.91
H 1.38 3.81 0.32
H 0.24 2.36 0.52
H 2.92 2.53 -1.02
H 0.69 0.26 0.56
H -0.20 0.45 -2.37
H -2.39 0.84 -1.53
H -0.87 -1.14 1.42
H -2.04 -0.64 3.72
H -3.78 1.32 3.52
H 2.69 -3.49 -1.09
H 2.60 -3.21 -2.85
H 1.15 -3.70 -1.94

Frequencies (harmonic, cm-1): 27, 47, 55, 81, 90, 123, 129, 153, 174, 192, 220, 258, 287, 320, 349, 430, 472, 514, 542, 576, 595, 631, 708, 716, 731, 743, 759, 791, 818, 846, 871, 880, 899, 940, 980, 988, 990, 1052, 1067, 1072, 1082, 1095, 1145, 1185, 1220, 1230, 1235, 1293, 1309, 1334, 1355, 1372, 1396, 1430, 1449, 1476, 1481, 1497, 1507, 1566, 1677, 1681, 1786, 3068, 3080, 3152, 3157, 3174, 3182, 3185, 3209, 3212, 3225, 3254, 3269
Zero-point energy: 550.8 kJ/mol
Entropy at 298.15 K (vibrations below 60 cm^-1 counted as 60): 520.1 J/(mol K)
Rotational constants (GHz): 0.863, 0.332, 0.277